## Computed geometry (isolated molecules, Å, at the energy minimum)

### CC(C)(C)C[C@@H](Cl)C(F)F, C7H13ClF2

Rotational constants (GHz): 1.412, 0.763, 0.605

23
CC(C)(C)C[C@@H](Cl)C(F)F C7H13ClF2
H -0.3736 1.9876 -1.7475
H 0.3521 1.0468 1.8113
C 2.3250 -1.7758 0.0082
H 2.7015 -2.5824 0.6338
C -1.8663 -0.0561 0.5968
H -0.1057 -0.9185 -1.4599
F 3.1403 -0.6966 0.1560
C 0.3349 -0.3611 -0.6327
H 0.8382 2.0918 0.4739
H -0.7178 2.3320 1.2744
C 0.9116 -1.3595 0.3621
C -1.1946 1.4699 -1.2494
H -1.5602 -0.6216 1.4768
Cl -0.0579 -2.8602 0.4665
H -2.3554 -0.7474 -0.0898
C -0.6841 0.6417 -0.0713
H -2.5998 0.6859 0.9148
H 1.1712 0.2088 -1.0454
H -1.6908 0.8349 -1.9843
F 2.4059 -2.1615 -1.2856
C -0.0093 1.5781 0.9299
H 0.9455 -0.9552 1.3710
H -1.9110 2.2184 -0.9097

### CC(C)[C@@H](Cl)CC(=O)O, C6H11ClO2

Rotational constants (GHz): 1.887, 0.856, 0.736

20
CC(C)[C@@H](Cl)CC(=O)O C6H11ClO2
H -1.0653 0.3732 -0.6733
C -0.0892 -0.0546 -0.9189
C -1.0043 0.3968 2.0295
H 0.5616 1.6464 -2.0628
H -1.7893 1.6298 3.1877
Cl 1.8690 -1.7070 0.0780
H 1.8851 0.6889 -1.3998
H 0.6927 -1.3561 -2.4612
C 0.2759 -0.8963 0.3026
O -0.8893 1.3835 2.9388
C -0.2617 -0.9310 -2.1526
C 0.3424 -0.1258 1.6093
H 0.6844 -0.7861 2.4081
H 1.0554 0.6940 1.5591
C 0.8897 1.0804 -1.1919
H -0.4428 -1.7066 0.3993
H 0.9636 1.7773 -0.3577
H -0.9535 -1.7511 -1.9596
H -0.6559 -0.3431 -2.9803
O -2.0687 -0.0127 1.6457

### CC(C)[C@@H](Cl)CCN, C6H14ClN

Rotational constants (GHz): 2.279, 1.022, 0.914

22
CC(C)[C@@H](Cl)CCN C6H14ClN
H 1.1839 2.4533 0.3985
H -1.1143 2.3141 1.6091
Cl -1.0451 1.5255 -1.0842
H -1.7323 -2.8281 -2.0859
C -0.7774 1.3904 2.0778
H -0.8013 -0.7861 -2.6258
H 0.5368 -1.9256 -2.6946
H 1.0662 -1.3683 -0.2982
C -0.3967 0.1584 -0.0904
C 0.2399 0.6801 1.1949
H 1.2821 -0.0304 -1.4213
C 0.5338 -0.6723 -0.9561
C -0.1987 -1.4672 -2.0260
H -0.5710 -3.2115 -1.0196
H 0.5658 -0.2265 1.7180
H -1.6512 0.7633 2.2558
H -1.2747 -0.4353 0.1544
N -1.0985 -2.4380 -1.4026
H 1.8897 1.8699 1.9060
C 1.4614 1.5579 0.9540
H 2.2365 1.0360 0.3946
H -0.3348 1.6403 3.0415

### CC(C)[C@@H](Cl)CN(C)C, C7H16ClN

Rotational constants (GHz): 1.802, 0.838, 0.740

25
CC(C)[C@@H](Cl)CN(C)C C7H16ClN
C 2.5201 -0.2901 -1.3072
H 3.3145 -0.9037 -0.8861
C 0.9590 -2.0216 -0.8358
H -0.1987 -0.3673 1.4332
C -1.0836 0.1360 -0.3839
H -0.2212 1.8845 2.4958
Cl -2.2439 1.2967 -1.1296
N 1.2621 -0.6121 -0.6565
H -1.5566 -0.8340 -0.5261
C 0.2040 0.2288 -1.1929
H -0.9505 2.5575 1.0380
H -2.6454 -0.8012 1.6472
H 2.7641 0.7569 -1.1355
C -0.3139 1.7585 1.4177
H 2.4868 -0.4652 -2.3937
H -0.0206 -0.0232 -2.2417
H 0.0689 -2.2965 -0.2731
H 0.6795 1.8680 0.9849
H -2.0575 0.2539 2.9338
H -2.9595 0.9333 1.5777
H 0.7935 -2.2783 -1.8940
H 1.7884 -2.6196 -0.4624
H 0.5472 1.2632 -1.1784
C -0.9144 0.3938 1.1093
C -2.2226 0.1819 1.8593

### CC(C)[C@@H](Cl)C[SiH3], C5H13ClSi

Rotational constants (GHz): 2.151, 1.135, 0.893

20
CC(C)[C@@H](Cl)C[SiH3] C5H13ClSi
H 0.8502 -1.6452 -0.9918
C 1.4003 -0.8794 -0.4427
C 0.5829 -0.4029 0.7450
H 2.4573 1.6315 -0.8838
H -1.1938 -0.7634 -1.4286
H -2.2519 1.4967 1.3465
H 2.9493 -0.0418 -2.5438
H -2.5420 0.1039 -0.7062
H 0.7679 0.9498 -2.4412
Si 1.9120 0.4807 -1.6341
C -1.6496 -0.4787 -0.4815
H 2.3088 -1.3600 -0.0754
Cl 0.2201 -1.8265 1.8066
C -0.7050 0.3386 0.3892
H 1.1920 0.2428 1.3765
H -1.9585 -1.3851 0.0381
H -0.3737 1.2097 -0.1892
H -1.8062 0.0319 2.2243
C -1.4169 0.8579 1.6312
H -0.7431 1.4395 2.2607

### CC(C)C[C@@H](Cl)[C@H]1CO1, C7H13ClO

Rotational constants (GHz): 1.986, 0.798, 0.666

22
CC(C)C[C@@H](Cl)[C@H]1CO1 C7H13ClO
H 2.2125 0.1939 -2.2072
O 3.2460 1.2811 -0.7021
H 0.6639 1.3625 -0.6742
H -2.1191 -2.0092 -0.0851
C 0.0775 -0.4165 0.4214
C -1.4004 -0.0984 0.6349
C -2.1760 -1.3971 0.8174
H 0.4555 -0.9791 1.2790
H 3.6947 -0.6380 -1.5075
C 0.9833 0.7787 0.1864
H -1.4887 0.4887 1.5513
H -1.5177 1.6976 -0.5951
Cl 0.9156 1.9092 1.5825
H -3.0507 0.8701 -0.3675
H 2.8732 -0.1359 0.8240
H -3.2280 -1.1963 1.0181
C -1.9822 0.7156 -0.5140
H 0.1766 -1.0653 -0.4564
H -1.8488 0.1932 -1.4642
C 2.4053 0.3602 -0.0196
H -1.7796 -1.9832 1.6468
C 2.8871 0.0683 -1.3689